**Calculated vibrations (isolated molecules, harmonic)**

CC(=O)C[C@H](Br)COC(C)=O, C7H11BrO3

Vibrational wavenumbers, cm⁻¹: 46, 54, 72, 81, 100, 134, 142, 151, 192, 232, 260, 358, 384, 421, 481, 538, 587, 619, 649, 704, 823, 841, 876, 927, 969, 1004, 1023, 1060, 1074, 1115, 1154, 1171, 1220, 1224, 1284, 1324, 1346, 1387, 1400, 1407, 1428, 1468, 1476, 1480, 1487, 1487, 1492, 1772, 1791, 3044, 3051, 3067, 3088, 3105, 3120, 3132, 3143, 3153, 3163, 3184
Zero-point energy: 460 kJ/mol
Entropy at 298.15 K (vibrations below 60 cm^-1 counted as 60): 483.7 J/(mol K)
Rotational constants (GHz): 0.884, 0.593, 0.411

CC(=O)O/N=C/ON[C@H]1Cc2cncc(Cc3nc(N)ns3)c2O1, C13H14N6O4S

Vibrational wavenumbers, cm⁻¹: 24, 35, 43, 53, 62, 74, 82, 87, 90, 107, 153, 166, 191, 204, 225, 240, 261, 282, 309, 316, 365, 375, 385, 406, 432, 452, 479, 500, 515, 539, 580, 590, 592, 597, 620, 626, 643, 671, 697, 742, 757, 763, 778, 807, 823, 857, 869, 888, 914, 928, 934, 962, 968, 972, 988, 1008, 1041, 1044, 1059, 1066, 1075, 1129, 1136, 1161, 1163, 1207, 1219, 1232, 1240, 1250, 1270, 1282, 1316, 1340, 1345, 1358, 1369, 1396, 1412, 1416, 1466, 1469, 1486, 1490, 1491, 1501, 1515, 1522, 1574, 1635, 1647, 1673, 1681, 1841, 3048, 3066, 3073, 3096, 3108, 3126, 3149, 3156, 3173, 3174, 3190, 3412, 3580, 3694
Zero-point energy: 745 kJ/mol
Entropy at 298.15 K (vibrations below 60 cm^-1 counted as 60): 643.6 J/(mol K)
Rotational constants (GHz): 0.388, 0.186, 0.152

CC(=O)O/N=C\ON[C@H]1Cc2cncc(Cc3nc(N)ns3)c2O1, C13H14N6O4S

Vibrational wavenumbers, cm⁻¹: 26, 41, 44, 54, 58, 62, 77, 86, 110, 136, 151, 169, 174, 215, 225, 240, 265, 278, 286, 295, 328, 399, 423, 450, 468, 490, 495, 514, 544, 552, 578, 598, 602, 607, 624, 636, 641, 674, 684, 714, 756, 762, 806, 808, 846, 855, 865, 891, 908, 911, 938, 939, 968, 972, 1002, 1022, 1032, 1040, 1044, 1062, 1088, 1110, 1141, 1146, 1155, 1178, 1201, 1204, 1247, 1256, 1267, 1281, 1324, 1331, 1338, 1346, 1373, 1391, 1399, 1408, 1459, 1466, 1475, 1476, 1484, 1485, 1509, 1520, 1582, 1636, 1665, 1677, 1706, 1825, 3042, 3062, 3064, 3083, 3095, 3113, 3145, 3163, 3171, 3176, 3232, 3474, 3521, 3680
Zero-point energy: 745 kJ/mol
Entropy at 298.15 K (vibrations below 60 cm^-1 counted as 60): 641.4 J/(mol K)
Rotational constants (GHz): 0.349, 0.184, 0.162

NC(=O)C[C@H](N)CCc1ccccc1, C11H16N2O

Vibrational wavenumbers, cm⁻¹: 24, 46, 56, 66, 96, 189, 200, 232, 282, 308, 352, 371, 409, 414, 456, 489, 511, 526, 555, 586, 629, 676, 712, 736, 758, 782, 803, 862, 866, 890, 919, 937, 979, 989, 1005, 1006, 1019, 1024, 1050, 1077, 1085, 1112, 1155, 1169, 1177, 1199, 1200, 1233, 1241, 1294, 1321, 1335, 1353, 1362, 1369, 1389, 1415, 1441, 1476, 1487, 1496, 1508, 1533, 1629, 1632, 1654, 1654, 1757, 3004, 3023, 3045, 3048, 3076, 3096, 3135, 3164, 3170, 3185, 3194, 3207, 3489, 3504, 3574, 3684
Zero-point energy: 683 kJ/mol
Entropy at 298.15 K (vibrations below 60 cm^-1 counted as 60): 484.4 J/(mol K)
Rotational constants (GHz): 1.396, 0.365, 0.335

C#Cc1ccc(-c2ccncc2)cc1, C13H9N

Vibrational wavenumbers, cm⁻¹: 54, 66, 90, 143, 166, 271, 272, 358, 387, 412, 452, 516, 522, 540, 574, 628, 651, 665, 678, 700, 740, 760, 807, 827, 853, 870, 886, 976, 983, 990, 1004, 1009, 1033, 1053, 1092, 1109, 1129, 1200, 1226, 1243, 1248, 1294, 1322, 1332, 1359, 1429, 1447, 1523, 1554, 1585, 1614, 1645, 1660, 2166, 3174, 3175, 3188, 3188, 3198, 3200, 3208, 3209, 3462
Zero-point energy: 467 kJ/mol
Entropy at 298.15 K (vibrations below 60 cm^-1 counted as 60): 429.9 J/(mol K)
Rotational constants (GHz): 2.963, 0.314, 0.289